Conformers (calculated, isolated molecules, atoms numbered as in the SMILES, hydrogens last, ±0.1 kcal/mol):

C=C[C@@H]1CC[C@@]2(SC)[C@@H]([C@H]1C(=O)OC)[C@H](C)[C@@]2(N)Br

conformer  shape                                                                                                   ΔE (kcal/mol)
1          C1-C2-C3-C4 -120°; C5-C6-S7-C8 147°; C9-C10-C11-O12 -118°; C10-C11-O13-C14 178°; C15-C17-N18-H40 -164°  0.00
2          C1-C2-C3-C4 -121°; C5-C6-S7-C8 -47°; C9-C10-C11-O12 46°; C10-C11-O13-C14 -175°; C15-C17-N18-H40 77°     0.27
3          C1-C2-C3-C4 -121°; C5-C6-S7-C8 -47°; C9-C10-C11-O12 -115°; C10-C11-O13-C14 178°; C15-C17-N18-H40 76°    0.74
4          C1-C2-C3-C4 -122°; C5-C6-S7-C8 149°; C9-C10-C11-O12 113°; C10-C11-O13-C14 180°; C15-C17-N18-H40 -162°   1.02
5          C1-C2-C3-C4 138°; C5-C6-S7-C8 -66°; C9-C10-C11-O12 125°; C10-C11-O13-C14 179°; C15-C17-N18-H40 40°      4.57

C=C[C@@H]1CC[C@@]23CCCCC[C@@H]2CN(C(F)F)C[C@@H]13

conformer  shape                                                                                                                                       ΔE (kcal/mol)
1          C1-C2-C3-C4 -127°; C13-N14-C15-F16 62°; C5 on C6 equatorial; C7 on C6 axial; C11 on C12 equatorial; C15 on N14 equatorial; C3 on C19 axial  0.00
2          C1-C2-C3-C4 -5°; C13-N14-C15-F16 171°; C5 on C6 equatorial; C7 on C6 axial; C11 on C12 equatorial; C15 on N14 equatorial; C3 on C19 axial   2.01
3          C1-C2-C3-C4 -132°; C13-N14-C15-F16 79°; C5 on C6 equatorial; C7 on C6 axial; C11 on C12 equatorial; C15 on N14 axial; C3 on C19 axial       2.79
4          C1-C2-C3-C4 -121°; C13-N14-C15-F16 70°                                                                                                      3.16
5          C1-C2-C3-C4 -2°; C13-N14-C15-F16 -55°                                                                                                       3.43

C=C[C@@H]1CC[C@@]23CCCCC[C@@H]2CN(C(F)F)C[C@H]13

conformer  shape                                                                                                                                        ΔE (kcal/mol)
1          C1-C2-C3-C4 -133°; C13-N14-C15-F16 -60°; C5 on C6 equatorial; C7 on C6 axial; C11 on C12 equatorial; C15 on N14 axial; C3 on C19 equatorial  0.00
2          C1-C2-C3-C4 -13°; C13-N14-C15-F16 81°; C5 on C6 equatorial; C7 on C6 axial; C11 on C12 equatorial; C15 on N14 axial; C3 on C19 equatorial    0.62
3          C1-C2-C3-C4 -127°; C13-N14-C15-F16 81°; C5 on C6 equatorial; C7 on C6 axial; C11 on C12 equatorial; C15 on N14 axial; C3 on C19 equatorial   0.87
4          C1-C2-C3-C4 -131°; C13-N14-C15-F16 -60°; C5 on C6 equatorial; C7 on C6 axial; C11 on C12 equatorial; C15 on N14 axial; C3 on C19 equatorial  1.07
5          C1-C2-C3-C4 -12°; C13-N14-C15-F16 -59°; C5 on C6 equatorial; C7 on C6 axial; C11 on C12 equatorial; C15 on N14 axial; C3 on C19 equatorial   1.73

C=C[C@@H]1CC[C@@H]2[C@@H](C1)SCC[C@@]2(C=C)SC

conformer  shape                                                                                                                                                                                                             ΔE (kcal/mol)
1          C1-C2-C3-C4 122°; C11-C12-C13-C14 14°; C11-C12-S15-C16 -56°; C2 on C3 equatorial; C12 on C6 equatorial; S9 on C7 equatorial; C5 on C6 equatorial; C8 on C7 equatorial; C13 on C12 axial; S15 on C12 equatorial    0.00
2          C1-C2-C3-C4 -120°; C11-C12-C13-C14 20°; C11-C12-S15-C16 75°; C2 on C3 equatorial; C12 on C6 equatorial; S9 on C7 equatorial; C5 on C6 equatorial; C8 on C7 equatorial; C13 on C12 axial; S15 on C12 equatorial    0.74
3          C1-C2-C3-C4 122°; C11-C12-C13-C14 18°; C11-C12-S15-C16 75°; C2 on C3 equatorial; C12 on C6 equatorial; S9 on C7 equatorial; C5 on C6 equatorial; C8 on C7 equatorial; C13 on C12 axial; S15 on C12 equatorial     1.04
4          C1-C2-C3-C4 121°; C11-C12-C13-C14 134°; C11-C12-S15-C16 -54°; C2 on C3 equatorial; C12 on C6 equatorial; S9 on C7 equatorial; C5 on C6 equatorial; C8 on C7 equatorial; C13 on C12 axial; S15 on C12 equatorial   1.09
5          C1-C2-C3-C4 -119°; C11-C12-C13-C14 22°; C11-C12-S15-C16 -146°; C2 on C3 equatorial; C12 on C6 equatorial; S9 on C7 equatorial; C5 on C6 equatorial; C8 on C7 equatorial; C13 on C12 axial; S15 on C12 equatorial  2.07

C=C[C@@H]1CC[C@@H]2[C@H](C1)SCC[C@@]2(C=C)SC

conformer  shape                                                                                                                                                                                                 ΔE (kcal/mol)
1          C1-C2-C3-C4 -118°; C11-C12-C13-C14 9°; C11-C12-S15-C16 -55°; C2 on C3 equatorial; C12 on C6 equatorial; S9 on C7 axial; C5 on C6 axial; C8 on C7 equatorial; C13 on C12 equatorial; S15 on C12 axial  0.00
2          C1-C2-C3-C4 2°; C11-C12-C13-C14 8°; C11-C12-S15-C16 -57°; C2 on C3 equatorial; C12 on C6 equatorial; S9 on C7 axial; C5 on C6 axial; C8 on C7 equatorial; C13 on C12 equatorial; S15 on C12 axial     0.31
3          C1-C2-C3-C4 2°; C11-C12-C13-C14 -147°; C11-C12-S15-C16 178°; C2 on C3 equatorial; C12 on C6 equatorial; S9 on C7 axial; C5 on C6 axial; C8 on C7 equatorial; C13 on C12 equatorial; S15 on C12 axial  2.07
4          C1-C2-C3-C4 2°; C11-C12-C13-C14 1°; C11-C12-S15-C16 172°; C2 on C3 equatorial; C12 on C6 equatorial; S9 on C7 axial; C5 on C6 axial; C8 on C7 equatorial; C13 on C12 equatorial; S15 on C12 axial     2.82

C=C[C@@H]1CC[C@@H]2[C@@H](S)[C@@H](OCC)CO[C@@H]2C[C@H]1CO

conformer  shape                                                                                                                                                                               ΔE (kcal/mol)
1          C1-C2-C3-C4 114°; C6-C7-S8-H30 173°; C7-C9-O10-C11 -155°; C9-O10-C11-C12 -179°; C16-C17-C18-O19 -61°; C5 on C6 axial; S8 on C7 axial; O10 on C9 equatorial; C16 on C15 equatorial   0.00
2          C1-C2-C3-C4 114°; C6-C7-S8-H30 173°; C7-C9-O10-C11 -162°; C9-O10-C11-C12 174°; C16-C17-C18-O19 56°; C5 on C6 axial; S8 on C7 axial; O10 on C9 equatorial; C16 on C15 equatorial     0.69
3          C1-C2-C3-C4 115°; C6-C7-S8-H30 169°; C7-C9-O10-C11 -127°; C9-O10-C11-C12 77°; C16-C17-C18-O19 60°; C5 on C6 axial; S8 on C7 axial; O10 on C9 equatorial; C16 on C15 equatorial      1.10
4          C1-C2-C3-C4 -114°; C6-C7-S8-H30 152°; C7-C9-O10-C11 -68°; C9-O10-C11-C12 -174°; C16-C17-C18-O19 -57°; C5 on C6 axial; S8 on C7 axial; O10 on C9 equatorial; C16 on C15 equatorial   1.26
5          C1-C2-C3-C4 -123°; C6-C7-S8-H30 173°; C7-C9-O10-C11 -155°; C9-O10-C11-C12 178°; C16-C17-C18-O19 -167°; C5 on C6 axial; S8 on C7 axial; O10 on C9 equatorial; C16 on C15 equatorial  1.53